Calculated positions (Å), relaxed molecules. Atoms in the order of the SMILES, hydrogens last

Positions:
C1 -3.36 0.74 -0.93
C2 -2.36 0.41 -0.10
C3 -2.04 -0.97 0.22
C4 -1.04 -1.40 1.01
C5 -0.04 -0.54 1.72
O6 1.29 -0.80 1.25
C7 1.52 -0.31 -0.06
C8 1.60 1.18 -0.10
C9 0.88 1.92 -0.94
C10 2.82 -0.97 -0.49
F11 3.02 -0.75 -1.81
F12 3.88 -0.43 0.18
H13 -3.99 -0.02 -1.38
H14 -3.58 1.77 -1.16
H15 -1.76 1.20 0.33
H16 -2.68 -1.72 -0.24
H17 -0.90 -2.46 1.14
H18 -0.01 -0.78 2.78
H19 -0.27 0.52 1.62
H20 0.75 -0.67 -0.75
H21 2.30 1.64 0.59
H22 0.18 1.47 -1.62
H23 0.96 3.00 -0.96
H24 2.81 -2.04 -0.30

SMILES: C=C/C=C\CO[C@@H](C=C)C(F)F


Positions:
C1 -2.29 -0.01 -0.83
C2 -1.26 0.83 -0.80
C3 0.15 0.46 -1.17
C4 0.61 1.22 -2.40
N5 1.09 0.72 -0.09
C6 1.06 0.04 1.10
C7 0.38 -1.09 1.38
C8 0.54 -1.75 2.69
F9 -0.62 -1.62 3.47
H10 -3.29 0.31 -0.57
H11 -2.16 -1.05 -1.11
H12 -1.42 1.86 -0.51
H13 0.18 -0.62 -1.37
H14 0.57 2.29 -2.22
H15 -0.05 1.00 -3.24
H16 1.62 0.94 -2.66
H17 1.43 1.67 -0.04
H18 1.72 0.45 1.85
H19 -0.31 -1.52 0.67
H20 0.71 -2.83 2.59
H21 1.36 -1.31 3.26

SMILES: C=C[C@@H](C)N/C=C/CF


Positions:
O1 1.65 1.30 1.54
C2 0.62 0.46 1.99
C3 -0.35 0.19 0.88
C4 -0.18 0.63 -0.37
C5 -1.09 0.39 -1.48
C6 -0.95 0.86 -2.76
C7 -2.01 0.47 -3.62
C8 -2.94 -0.30 -2.98
S9 -2.54 -0.54 -1.33
C10 1.19 -0.85 2.51
C11 2.38 -1.43 1.91
O12 2.45 -0.72 3.17
H13 2.36 1.22 2.19
H14 0.08 0.93 2.82
H15 -1.23 -0.39 1.15
H16 0.70 1.22 -0.60
H17 -0.11 1.47 -3.06
H18 -2.08 0.74 -4.66
H19 -3.84 -0.73 -3.38
H20 0.49 -1.50 3.01
H21 2.85 -0.92 1.08
H22 2.56 -2.49 2.00

SMILES: O[C@@H](/C=C/c1cccs1)[C@H]1CO1


Positions:
C1 -0.57 1.01 1.73
N2 -1.41 0.12 0.95
C3 -0.88 -0.54 0.00
C4 0.54 -0.52 -0.43
C5 0.85 -0.42 -1.86
O6 0.94 -1.67 -1.19
H7 0.01 0.44 2.46
H8 -1.21 1.69 2.29
H9 0.12 1.60 1.12
H10 -1.51 -1.20 -0.59
H11 1.29 -0.18 0.28
H12 1.80 0.01 -2.17
H13 0.04 -0.34 -2.57

SMILES: C/N=C\[C@@H]1CO1